**Reaction thermochemistry, calculated (isolated molecules, 298.15 K, machine-learned potential, ±0.03 eV)**

reaction	reaction enthalpy (eV)
C1CCC23NCCC2SCCC3C1 + hydrogen peroxide, OO = O=S1CCC2CCCCC23NCCC13 + water, O	-2.253
C1CCC23NCCC2SCCC3C1 + chlorine, ClCl = ClC1CCC23NCCC2SCCC3C1 + hydrogen chloride, Cl	-1.321
O=CCC#CCF + hydroxylamine, NO = ON=CCC#CCF + water, O	-0.568
O=CCC#CCF + chlorine, ClCl = O=CC(Cl)C#CCF + hydrogen chloride, Cl	-1.040
COC(=O)C1CCC(CN)C(OC)C1 + water, O = methanol, CO + COC1CC(C(=O)O)CCC1CN	0.215
COC(=O)C1CCC(CN)C(OC)C1 + chlorine, ClCl = COC(=O)C1(Cl)CCC(CN)C(OC)C1 + hydrogen chloride, Cl	-1.183
O=P(O)(O)OP(=O)(O)OCF + water, O = O=P(O)(O)OP(=O)(O)O + OCF	-0.073
O=P(O)(O)OP(=O)(O)OCF + chlorine, ClCl = O=P(O)(O)OP(=O)(O)OC(F)Cl + hydrogen chloride, Cl	-1.169
CC(=O)NC1CC(C(F)(F)F)CCC1=O + methane, C = CC(=O)NC1CC(C)CCC1=O + fluoroform, FC(F)F	0.345
CC(=O)NC1CC(C(F)(F)F)CCC1=O + water, O = CC(=O)NC1CC(C(F)(F)F)CCC1(O)O	-0.378
COCC1C=C(c2ccncc2)C1 + methane, C = CC1C=C(c2ccncc2)C1 + dimethyl ether, COC	0.243
COCC1C=C(c2ccncc2)C1 + hydrogen chloride, Cl = COCC1CC(c2ccncc2)C1Cl	-0.747
NC1SCCCC1O + chlorine, ClCl = NC1SCC(Cl)CC1O + hydrogen chloride, Cl	-1.351
NC1SCCCC1O + chlorine, ClCl = NC1SCCC(Cl)C1O + hydrogen chloride, Cl	-1.288
COCC(O)C=CC(=O)C(C)(C)C + methylamine, CN = CN=C(C=CC(O)COC)C(C)(C)C + water, O	0.110
COCC(O)C=CC(=O)C(C)(C)C + water, O = COCC(O)C(O)CC(=O)C(C)(C)C	-0.500
CC(=O)c1ncc(C(F)(F)F)nn1 + hydroxylamine, NO = CC(=NO)c1ncc(C(F)(F)F)nn1 + water, O	-0.587
CC(=O)c1ncc(C(F)(F)F)nn1 + water, O = CC(O)(O)c1ncc(C(F)(F)F)nn1	-0.367
C[Si](C)(C)c1ccc(OC2CCCCN2)cc1F + nitric acid, O[N+](=O)[O-] = C[Si](C)(C)c1cc([N+](=O)[O-])c(OC2CCCCN2)cc1F + water, O	-1.240
C[Si](C)(C)c1ccc(OC2CCCCN2)cc1F + chlorine, ClCl = C[Si](C)(C)c1cc(Cl)c(OC2CCCCN2)cc1F + hydrogen chloride, Cl	-1.292
CC(=O)c1ccc2cc(C(C)C)oc2c1 + water, O = CC(C)c1cc2ccc(C(C)(O)O)cc2o1	-0.094
CC(=O)c1ccc2cc(C(C)C)oc2c1 + methylamine, CN = CN=C(C)c1ccc2cc(C(C)C)oc2c1 + water, O	0.052
CC(Cl)CCCc1ccccc1 + chlorine, ClCl = CC(Cl)CCC(Cl)c1ccccc1 + hydrogen chloride, Cl	-1.299
CC(Cl)CCCc1ccccc1 + nitric acid, O[N+](=O)[O-] = CC(Cl)CCCc1ccccc1[N+](=O)[O-] + water, O	-1.216